Calculated bond dissociation enthalpies (gas phase, 298.15 K, machine-learned potential, ±0.5 kcal/mol)

NCCC(=NO)C1CC1:

bond: radicals formed; bond dissociation enthalpy (kcal/mol)
C-H: NCCC(=NO)C1[CH]C1 + [H]; 108.8
C-C: NCC[C]=NO + [CH]1CC1; 104.7
N-H: [NH]CCC(=NO)C1CC1 + [H]; 100.5
C-H: NCCC(=NO)[C]1CC1 + [H]; 97.3
C-C: [CH2]CN + ON=[C]C1CC1; 96.2
C-H: N[CH]CC(=NO)C1CC1 + [H]; 91.2
C-H: NC[CH]C(=NO)C1CC1 + [H]; 89.1
C-N: [NH2] + [CH2]CC(=NO)C1CC1; 86.5
O-H: NCCC(=N[O])C1CC1 + [H]; 84.6
C-C: [CH2]N + [CH2]C(=NO)C1CC1; 70.2
N-O: [N]=C(CCN)C1CC1 + [OH]; 61.6

CC(C)(C)c1cccc(CCCN)c1:

C-H: CC(C)(C)c1cc[c]c(CCCN)c1 + [H]; 112.6
C-H: CC(C)(C)c1c[c]cc(CCCN)c1 + [H]; 112.1
C-H: CC(C)(C)c1[c]ccc(CCCN)c1 + [H]; 111.5
C-H: CC(C)(C)c1[c]c(CCCN)ccc1 + [H]; 111.4
C-C: CC(C)(C)c1c[c]ccc1 + [CH2]CCN; 103.4
C-H: [CH2]C(C)(C)c1cccc(CCCN)c1 + [H]; 102.5
C-H: CC(C)(C)c1cccc(C[CH]CN)c1 + [H]; 99.6
N-H: CC(C)(C)c1cccc(CCC[NH])c1 + [H]; 99.4
C-C: C[C](C)C + NCCCc1c[c]ccc1; 98.3
C-H: CC(C)(C)c1cccc(CC[CH]N)c1 + [H]; 92.1
C-H: CC(C)(C)c1cccc([CH]CCN)c1 + [H]; 88.5
C-N: [CH2]CCc1cccc(C(C)(C)C)c1 + [NH2]; 86.4
C-C: [CH2]Cc1cccc(C(C)(C)C)c1 + [CH2]N; 83.3
C-C: [CH2]c1cccc(C(C)(C)C)c1 + [CH2]CN; 78.3
C-C: [CH3] + C[C](C)c1cccc(CCCN)c1; 76.3

C=CCOC(=O)OCO:

C-H: [CH]=CCOC(=O)OCO + [H]; 111.4
C-H: C=[C]COC(=O)OCO + [H]; 110.0
O-H: C=CCOC(=O)OC[O] + [H]; 107.5
C-O: C=CC[O] + O=[C]OCO; 103.6
C-O: C=CCO[C]=O + [O]CO; 101.5
C-O: [CH2]OC(=O)OCC=C + [OH]; 101.4
C-C: [CH]=C + [CH2]OC(=O)OCO; 100.1
C-H: C=CCOC(=O)O[CH]O + [H]; 98.4
C-O: C=CCOC([O])=O + [CH2]O; 93.6
C-H: C=C[CH]OC(=O)OCO + [H]; 83.7
C-O: [CH2]C=C + [O]C(=O)OCO; 75.9

O=C(O)Cc1cc(B(O)O)[nH]n1:

B-O: O=C(O)Cc1cc([B]O)[nH]n1 + [OH]; 150.4
C-B: O=C(O)Cc1c[c][nH]n1 + O[B]O; 128.7
C-H: O=C(O)Cc1[c]c(B(O)O)[nH]n1 + [H]; 120.7
O-H: [O]B(O)c1cc(CC(=O)O)n[nH]1 + [H]; 117.9
C-O: O=[C]Cc1cc(B(O)O)[nH]n1 + [OH]; 109.7
O-H: [O]C(=O)Cc1cc(B(O)O)[nH]n1 + [H]; 109.3
N-H: O=C(O)CC1=N[N]C(B(O)O)=C1 + [H]; 107.5
C-C: [CH2]C(=O)O + OB(O)c1c[c]n[nH]1; 104.8
C-H: O=C(O)[CH]c1cc(B(O)O)[nH]n1 + [H]; 84.3
C-C: O=[C]O + [CH2]c1cc(B(O)O)[nH]n1; 82.4